# Conformers of CN(/C=C/c1ccncc1)COC(F)(F)F, calculated (isolated molecules, atoms numbered as in the SMILES, hydrogens last, ±0.1 kcal/mol)

conformer: shape | relative energy (kcal/mol)
1: C1-N2-C3-C4 -5°; C3-C4-C5-C6 -164°; C1-N2-C11-O12 -63°; N2-C11-O12-C13 -66°; C11-O12-C13-F14 76° | 0.00
2: C1-N2-C3-C4 -7°; C3-C4-C5-C6 13°; C1-N2-C11-O12 -70°; N2-C11-O12-C13 165°; C11-O12-C13-F14 56° | 0.02
3: C1-N2-C3-C4 -7°; C3-C4-C5-C6 -167°; C1-N2-C11-O12 -71°; N2-C11-O12-C13 176°; C11-O12-C13-F14 60° | 0.02
4: C1-N2-C3-C4 -5°; C3-C4-C5-C6 -162°; C1-N2-C11-O12 -75°; N2-C11-O12-C13 119°; C11-O12-C13-F14 -60° | 0.15
5: C1-N2-C3-C4 -9°; C3-C4-C5-C6 -7°; C1-N2-C11-O12 -73°; N2-C11-O12-C13 131°; C11-O12-C13-F14 58° | 0.26